## Enthalpies of homolysis of c1coc(-c2cc[nH]n2)c1, calculated (gas phase, 298.15 K, ±2 kJ/mol)

{"bond": "C-C", "radicals_formed": "[c]1ccco1 + [c]1cc[nH]n1", "enthalpy_of_homolysis_kj_per_mol": 553}
{"bond": "C-H", "radicals_formed": "[c]1c[nH]nc1-c1ccco1 + hydrogen atom, [H]", "enthalpy_of_homolysis_kj_per_mol": 509}
{"bond": "C-H", "radicals_formed": "[c]1ccoc1-c1cc[nH]n1 + hydrogen atom, [H]", "enthalpy_of_homolysis_kj_per_mol": 505}
{"bond": "C-H", "radicals_formed": "[c]1ccc(-c2cc[nH]n2)o1 + hydrogen atom, [H]", "enthalpy_of_homolysis_kj_per_mol": 502}
{"bond": "C-H", "radicals_formed": "[c]1coc(-c2cc[nH]n2)c1 + hydrogen atom, [H]", "enthalpy_of_homolysis_kj_per_mol": 501}
{"bond": "C-H", "radicals_formed": "[c]1cc(-c2ccco2)n[nH]1 + hydrogen atom, [H]", "enthalpy_of_homolysis_kj_per_mol": 501}
{"bond": "N-H", "radicals_formed": "C1=CC(c2ccco2)=N[N]1 + hydrogen atom, [H]", "enthalpy_of_homolysis_kj_per_mol": 410}